# Calculated effects of one substituent (isolated molecules, 298.15 K, machine-learned potential, ±3 kJ/mol)

## Bond dissociation enthalpy

substituent: molecule; product; bond dissociation enthalpy (kJ/mol)
- 2-thienyl: COC(O)(Cc1cccs1)OC; CO[C](O)OC + [CH2]c1cccs1; 316
- vinyl: C=CCC(O)(OC)OC; [CH2]C=C + CO[C](O)OC; 316
- 4-cyanophenyl: COC(O)(Cc1ccc(C#N)cc1)OC; CO[C](O)OC + [CH2]c1ccc(C#N)cc1; 323
- methoxy: COCC(O)(OC)OC; [CH2]OC + CO[C](O)OC; 358
- tert-butyl: COC(O)(CC(C)(C)C)OC; CO[C](O)OC + [CH2]C(C)(C)C; 364
- methoxycarbonyl: COC(=O)CC(O)(OC)OC; [CH2]C(=O)OC + CO[C](O)OC; 365
- H: COC(C)(O)OC; CO[C](O)OC + [CH3]; 378
- fluoromethyl: COC(O)(CCF)OC; CO[C](O)OC + [CH2]CF; 378
- methylsulfonyl: COC(O)(CS(C)(=O)=O)OC; CO[C](O)OC + [CH2]S(C)(=O)=O; 395

- tert-butyl: CC(C)(C)CC(N)(O)S; CC(C)(C)C[C](O)S + [NH2]; 338
- trifluoromethyl: NC(O)(S)CC(F)(F)F; [NH2] + O[C](S)CC(F)(F)F; 344
- acetoxy: CC(=O)OCC(N)(O)S; CC(=O)OC[C](O)S + [NH2]; 345
- H: CC(N)(O)S; C[C](O)S + [NH2]; 352
- formyl: NC(O)(S)CC=O; [NH2] + O=CC[C](O)S; 353
- acetamido: CC(=O)NCC(N)(O)S; CC(=O)NC[C](O)S + [NH2]; 356
- methoxycarbonyl: COC(=O)CC(N)(O)S; COC(=O)C[C](O)S + [NH2]; 358
- fluoro: NC(O)(S)CF; [NH2] + O[C](S)CF; 362

## Hydrolysis of the C(=O)-N bond with O

substituent: molecule; product; reaction enthalpy (kJ/mol)
- tert-butyl: CC(C)(C)C(N)C(=O)NCC1CC1; CC(C)(C)C(N)C(=O)O + NCC1CC1; 33
- isopropyl: CC(C)C(N)C(=O)NCC1CC1; CC(C)C(N)C(=O)O + NCC1CC1; 34
- methyl: CC(N)C(=O)NCC1CC1; CC(N)C(=O)O + NCC1CC1; 37
- methylthio: CSC(N)C(=O)NCC1CC1; CSC(N)C(=O)O + NCC1CC1; 37
- vinyl: C=CC(N)C(=O)NCC1CC1; C=CC(N)C(=O)O + NCC1CC1; 38
- mercapto: NC(S)C(=O)NCC1CC1; NC(S)C(=O)O + NCC1CC1; 38
- chloro: NC(Cl)C(=O)NCC1CC1; NC(Cl)C(=O)O + NCC1CC1; 39
- 4-nitrophenyl: NC(C(=O)NCC1CC1)c1ccc([N+](=O)[O-])cc1; NC(C(=O)O)c1ccc([N+](=O)[O-])cc1 + NCC1CC1; 39
- methoxycarbonyl: COC(=O)C(N)C(=O)NCC1CC1; COC(=O)C(N)C(=O)O + NCC1CC1; 40
- ethynyl: C#CC(N)C(=O)NCC1CC1; C#CC(N)C(=O)O + NCC1CC1; 40
- cyano: N#CC(N)C(=O)NCC1CC1; N#CC(N)C(=O)O + NCC1CC1; 43
- nitro: NC(C(=O)NCC1CC1)[N+](=O)[O-]; NC(C(=O)O)[N+](=O)[O-] + NCC1CC1; 48